# Vibrations (computed, isolated molecules, harmonic)

## Oc1cc2cccc(O)c2[nH]1, C8H7NO2

Vibrational wavenumbers, cm⁻¹: 133, 183, 218, 254, 275, 300, 322, 386, 391, 469, 548, 556, 589, 594, 618, 668, 728, 732, 777, 788, 857, 882, 958, 1025, 1046, 1077, 1163, 1176, 1188, 1227, 1252, 1296, 1347, 1390, 1408, 1495, 1529, 1551, 1622, 1641, 1703, 3172, 3190, 3206, 3255, 3690, 3849, 3863
Zero-point energy: 362 kJ/mol
Entropy at 298.15 K (vibrations below 60 cm^-1 counted as 60): 382.7 J/(mol K)
Rotational constants (GHz): 2.152, 0.948, 0.658

## CC(C)C/C=N\CCO, C7H15NO

Vibrational wavenumbers, cm⁻¹: 21, 41, 68, 119, 195, 224, 235, 267, 280, 355, 367, 423, 482, 502, 534, 632, 788, 845, 887, 922, 930, 939, 968, 986, 1022, 1046, 1107, 1114, 1149, 1180, 1203, 1234, 1256, 1268, 1298, 1369, 1374, 1382, 1389, 1408, 1418, 1425, 1442, 1467, 1485, 1495, 1502, 1512, 1516, 1516, 1720, 3010, 3016, 3017, 3026, 3029, 3031, 3073, 3079, 3098, 3099, 3103, 3105, 3113, 3115, 3778
Zero-point energy: 568 kJ/mol
Entropy at 298.15 K (vibrations below 60 cm^-1 counted as 60): 430.7 J/(mol K)
Rotational constants (GHz): 4.094, 0.624, 0.597

## CN1CC[C@H](c2ccccc2)CC1=O, C12H15NO

Vibrational wavenumbers, cm⁻¹: 35, 57, 75, 85, 130, 163, 222, 249, 267, 297, 361, 410, 422, 484, 501, 537, 592, 622, 629, 679, 712, 727, 776, 815, 858, 903, 920, 934, 958, 988, 994, 1006, 1019, 1051, 1073, 1086, 1109, 1138, 1154, 1167, 1173, 1198, 1201, 1226, 1258, 1281, 1286, 1301, 1324, 1347, 1358, 1374, 1380, 1410, 1436, 1465, 1480, 1489, 1492, 1509, 1516, 1534, 1549, 1633, 1654, 1721, 2986, 3016, 3023, 3040, 3049, 3061, 3089, 3096, 3117, 3170, 3171, 3177, 3187, 3196, 3208
Zero-point energy: 654 kJ/mol
Entropy at 298.15 K (vibrations below 60 cm^-1 counted as 60): 467.4 J/(mol K)
Rotational constants (GHz): 1.910, 0.337, 0.323

## O=C(O)CC(=O)/C=C/c1ccc(F)cc1, C11H9FO3

Vibrational wavenumbers, cm⁻¹: 3, 26, 50, 60, 82, 118, 177, 204, 220, 327, 373, 404, 406, 420, 459, 463, 519, 529, 630, 639, 647, 724, 740, 810, 827, 834, 862, 867, 872, 893, 960, 963, 966, 979, 1020, 1032, 1103, 1117, 1179, 1221, 1226, 1278, 1281, 1303, 1323, 1333, 1346, 1389, 1423, 1449, 1475, 1553, 1633, 1651, 1661, 1729, 1837, 3053, 3098, 3159, 3184, 3189, 3198, 3220, 3221, 3444
Zero-point energy: 469 kJ/mol
Entropy at 298.15 K (vibrations below 60 cm^-1 counted as 60): 492.5 J/(mol K)
Rotational constants (GHz): 2.643, 0.175, 0.165

## O=C(O)CC(=O)/C=C\c1ccc(F)cc1, C11H9FO3

Vibrational wavenumbers, cm⁻¹: 26, 40, 58, 85, 93, 175, 198, 241, 275, 350, 378, 401, 420, 428, 471, 511, 545, 549, 619, 638, 686, 691, 726, 773, 784, 809, 834, 851, 866, 899, 915, 965, 975, 985, 996, 1033, 1116, 1130, 1179, 1190, 1216, 1244, 1266, 1275, 1321, 1332, 1349, 1424, 1442, 1449, 1455, 1550, 1629, 1654, 1663, 1706, 1838, 3042, 3154, 3170, 3180, 3185, 3186, 3218, 3224, 3529
Zero-point energy: 470 kJ/mol
Entropy at 298.15 K (vibrations below 60 cm^-1 counted as 60): 478.1 J/(mol K)
Rotational constants (GHz): 0.940, 0.434, 0.325

## C=C[C@H](CF)C[C@@H](C=C)C(F)(F)F, C9H12F4

Vibrational wavenumbers, cm⁻¹: 30, 53, 67, 70, 81, 108, 120, 184, 216, 264, 274, 295, 340, 363, 399, 420, 496, 514, 558, 573, 640, 692, 729, 839, 880, 916, 949, 955, 957, 970, 1021, 1022, 1033, 1058, 1114, 1122, 1146, 1171, 1191, 1222, 1246, 1274, 1292, 1297, 1323, 1329, 1336, 1363, 1384, 1409, 1430, 1464, 1468, 1496, 1518, 1694, 1698, 3039, 3047, 3061, 3088, 3114, 3117, 3134, 3146, 3148, 3159, 3238, 3243
Zero-point energy: 518 kJ/mol
Entropy at 298.15 K (vibrations below 60 cm^-1 counted as 60): 498.9 J/(mol K)
Rotational constants (GHz): 1.067, 0.468, 0.432